A relaxed molecule, calculated positions (Å). Atoms in the order of the SMILES, hydrogens last

**O[C@H](Cc1cccs1)OC(F)(F)F**

Angles: O1–C2–C3 108°, O1–C2–O9 111°, C3–C2–O9 107°, C2–C3–C4 113°, C3–C4–C5 129°, C3–C4–S8 121°, C5–C4–S8 111°, C4–C5–C6 113°, C5–C6–C7 112°, C6–C7–S8 111°, C4–S8–C7 92°, C2–O9–C10 115°, O9–C10–F11 113°, O9–C10–F12 109°, O9–C10–F13 112°, F11–C10–F12 108°, F11–C10–F13 106°, F12–C10–F13 108°

O1: at (-2.143, 2.005, -0.323)
C2: at (-1.138, 1.055, -0.368)
C3: at (-1.261, 0.178, 0.859)
C4: at (-0.301, -0.967, 0.843)
C5: at (0.967, -1.021, 1.349)
C6: at (1.616, -2.260, 1.093)
C7: at (0.828, -3.125, 0.391)
S8: at (-0.702, -2.439, 0.046)
O9: at (0.158, 1.686, -0.296)
C10: at (0.734, 1.946, -1.473)
F11: at (1.081, 0.841, -2.136)
F12: at (1.819, 2.667, -1.268)
F13: at (-0.082, 2.636, -2.297)
H14: at (-2.124, 2.515, -1.137)
H15: at (-1.172, 0.464, -1.286)
H16: at (-2.291, -0.170, 0.906)
H17: at (-1.084, 0.807, 1.732)
H18: at (1.418, -0.195, 1.878)
H19: at (2.617, -2.497, 1.416)
H20: at (1.058, -4.126, 0.068)